Reaction enthalpies from bond strengths (computed, isolated molecules, 298.15 K, bond dissociation enthalpies in kJ/mol, ±2 kJ/mol)

C=C(C)c1cc(=O)cco1 + OO → CO + C=C(O)c1cc(=O)cco1; broken C-C in C=C(C)c1cc(=O)cco1 409.7, O-O in OO 209.5; formed C-O in CO 384.1, C-O in C=C(O)c1cc(=O)cco1 439.7; ΔH 619.2 - 823.8 = -204.6 kJ/mol

C=Cc1cc(=O)cco1 + [H][H] → C=C + O=c1ccocc1; broken C-C in C=Cc1cc(=O)cco1 498.6, H-H in [H][H] 435.4; formed C-H in C=C 462.1, C-H in O=c1ccocc1 472.2; ΔH 934.0 - 934.3 = -0.3 kJ/mol

CCc1cc(=O)cco1 + C → CC + Cc1cc(=O)cco1; broken C-C in CCc1cc(=O)cco1 329.6, C-H in C 438.0; formed C-C in CC 376.5, C-H in Cc1cc(=O)cco1 380.9; ΔH 767.6 - 757.4 = 10.2 kJ/mol

COC(=O)c1cc(=O)cco1 + C → COC(C)=O + O=c1ccocc1; broken C-C in COC(=O)c1cc(=O)cco1 434.4, C-H in C 438.0; formed C-C in COC(C)=O 395.3, C-H in O=c1ccocc1 472.2; ΔH 872.4 - 867.5 = 4.9 kJ/mol